**Electron affinities of radicals (calculated, gas phase, 298.15 K, from a machine-learned potential, ±0.6 kcal/mol)**

radical,anion,electron affinity (kcal/mol)
[O]C(O)(Cc1ccc(F)cc1)B(O)O,[O-]C(O)(Cc1ccc(F)cc1)B(O)O,64.5